# Computed geometry (isolated molecules, Å, at the energy minimum)

41
C14H19NO4S3
O -2.460 1.029 -0.315
C -0.780 -1.577 -0.744
H -0.082 -3.046 2.950
H -1.430 2.924 -0.335
C -0.268 -1.224 -3.097
H 3.040 -0.624 0.594
S 2.792 0.951 -1.157
O 1.222 0.187 0.891
H 1.585 -2.073 -3.789
H -0.582 0.579 2.603
H 2.258 3.135 -0.285
C 0.385 2.065 -0.435
C -1.582 -2.344 1.575
H -0.028 4.905 0.338
C -1.776 -1.418 0.378
H -1.274 2.068 1.964
C 0.919 -1.936 -2.949
H 1.677 2.886 -1.939
C -1.105 -1.061 -2.005
C 0.413 -2.298 -0.608
H -2.260 -2.035 2.370
N -0.475 3.242 -0.463
H -2.033 -0.517 -2.116
C 0.508 1.413 0.951
H -1.874 -3.347 1.263
H 1.060 2.109 1.594
H 2.170 -3.026 -1.595
H 0.214 -1.404 2.363
C 1.249 -2.470 -1.717
O -3.157 0.170 1.902
H -0.544 -0.809 -4.055
O -0.202 4.039 0.710
S 0.963 -3.091 0.861
H -0.073 1.352 -1.122
H 3.054 1.050 1.223
C -0.154 -2.389 2.085
H -2.772 -1.618 -0.033
S -2.150 0.291 0.884
C -0.789 1.128 1.686
C 1.769 2.427 -0.957
C 2.571 0.355 0.529
SMILES: O=S(=O)(C[C@H]1OCSC[C@@H]1NO)[C@@H]1CCSc2ccccc21

40
C12H19N5O3S
H 1.639 -4.380 -1.979
H -0.495 -0.349 -3.008
N -2.773 1.931 3.421
C 0.432 -0.258 -1.093
N -0.280 1.319 2.448
O 1.681 3.534 2.162
H 2.048 -2.016 -2.711
O -0.287 5.017 1.823
N 0.162 -2.974 -2.594
C 1.183 -3.110 -0.330
H 1.433 -0.373 -0.653
H 1.045 -1.867 -4.135
H 1.019 4.056 -0.489
C 1.014 -1.872 -3.044
C 0.506 -0.503 -2.600
H 1.155 0.261 -3.040
C 0.092 -2.332 0.400
N -1.032 0.354 2.962
H -1.108 -0.574 0.361
C 0.333 3.321 -0.060
H 2.013 -2.441 -0.567
C -2.235 0.714 3.412
C -2.021 2.894 2.917
H -0.117 -3.533 -3.386
H -1.284 -1.557 -1.085
N -0.022 1.120 -0.907
H -1.855 4.723 2.555
H 0.526 -1.928 1.317
C -0.744 2.554 2.412
H -0.676 3.486 -0.433
H 1.760 1.620 0.044
O -2.521 4.112 2.928
H -2.835 -0.089 3.816
H -0.693 -3.025 0.714
C 0.771 1.911 -0.317
S 0.360 3.734 1.667
H 0.012 -4.603 -1.331
C -0.563 -1.178 -0.365
H 1.598 -3.852 0.356
C 0.758 -3.848 -1.589
SMILES: O=S(=O)(C/C=N/[C@H]1CCCCNCC1)c1nncnc1O